## Calculated reaction energies (isolated molecules, 298.15 K, ±0.6 kcal/mol)

| reaction | type | reaction enthalpy (kcal/mol) |
| --- | --- | --- |
| CSCOC(=O)C(O)Cl + chlorine, ClCl -> CSC(Cl)OC(=O)C(O)Cl + hydrogen chloride, Cl | chlorination of a saturated carbon | -26.8 |